Effects of one substituent (computed, isolated molecules, 298.15 K, ±0.5 kcal/mol)

**Bond dissociation enthalpy**

substituent: molecule; product; bond dissociation enthalpy (kcal/mol)
ethynyl: C#CCC(C)CC=C; C#C[CH]C(C)CC=C + [H]; 89.8
formyl: C=CCC(C)CC=O; C=CCC(C)[CH]C=O + [H]; 90.8
methoxycarbonyl: C=CCC(C)CC(=O)OC; C=CCC(C)[CH]C(=O)OC + [H]; 94.6
mercapto: C=CCC(C)CS; C=CCC(C)[CH]S + [H]; 94.7
acetoxy: C=CCC(C)COC(C)=O; C=CCC(C)[CH]OC(C)=O + [H]; 98.4
methyl: C=CCC(C)CC; C=CCC(C)[CH]C + [H]; 98.8
ethyl: C=CCC(C)CCC; C=CCC(C)[CH]CC + [H]; 99.0
benzyl: C=CCC(C)CCc1ccccc1; C=CCC(C)[CH]Cc1ccccc1 + [H]; 99.1
aminomethyl: C=CCC(C)CCN; C=CCC(C)[CH]CN + [H]; 99.1
hydroxymethyl: C=CCC(C)CCO; C=CCC(C)[CH]CO + [H]; 99.5
fluoro: C=CCC(C)CF; C=CCC(C)[CH]F + [H]; 100.0
H: C=CCC(C)C; [CH2]C(C)CC=C + [H]; 101.8

**Deprotonation enthalpy**

substituent: molecule; product; deprotonation enthalpy (kcal/mol)
carbamoyl: COCC(O)(O)CC(N)=O; COCC([O-])(O)CC(N)=O; 348.3
cyanomethyl: COCC(O)(O)CCC#N; COCC([O-])(O)CCC#N; 350.2
hydroxymethyl: COCC(O)(O)CCO; COCC([O-])(O)CCO; 350.5
phenyl: COCC(O)(O)Cc1ccccc1; COCC([O-])(O)Cc1ccccc1; 355.9
2-furyl: COCC(O)(O)Cc1ccco1; COCC([O-])(O)Cc1ccco1; 358.6
H: COCC(C)(O)O; COCC(C)([O-])O; 361.2

**Oxidation of the sulfur atom with hydrogen peroxide with OO**

substituent: molecule; product; reaction enthalpy (kcal/mol)
mercapto: COCCSC(=O)CS; COCCS(=O)C(=O)CS + O; -44.6
ethynyl: C#CCC(=O)SCCOC; C#CCC(=O)S(=O)CCOC + O; -44.4
H: COCCSC(C)=O; COCCS(=O)C(C)=O + O; -43.4
formyl: COCCSC(=O)CC=O; COCCS(=O)C(=O)CC=O + O; -43.3
fluoromethyl: COCCSC(=O)CCF; COCCS(=O)C(=O)CCF + O; -42.9
propargyl: C#CCCC(=O)SCCOC; C#CCCC(=O)S(=O)CCOC + O; -41.1